**Electron affinities of radicals (calculated, gas phase, 298.15 K, ±0.4 kcal/mol)**

radical	anion	electron affinity (kcal/mol)
NCCC(=O)[CH]O	NCCC(=O)[CH-]O	36.9
[CH2]C(=O)NCCl	[CH2-]C(=O)NCCl	47.9
[O]CCC1OCOO1	[O-]CCC1OCOO1	49.7
NC[CH]C(=O)CO	NC[CH-]C(=O)CO	53.0
NCCC(=O)C[O]	NCCC(=O)C[O-]	59.0
COCC1=CC(C(=O)OC)=N[N]1	COCc1cc(C(=O)OC)n[n-]1	82.5